**Calculated bond lengths and angles (gas phase, atoms numbered as in the SMILES, hydrogens last)**

CP(C)c1cnc(C(=O)Nc2nnco2)c(S)c1:

{"bond": "C1-P2", "length_angstrom": 1.832}
{"bond": "P2-C3", "length_angstrom": 1.840}
{"bond": "P2-C4", "length_angstrom": 1.828}
{"bond": "C4:C5", "length_angstrom": 1.406}
{"bond": "C5:N6", "length_angstrom": 1.319}
{"bond": "N6:C7", "length_angstrom": 1.346}
{"bond": "C7-C8", "length_angstrom": 1.500}
{"bond": "C8=O9", "length_angstrom": 1.218}
{"bond": "C8-N10", "length_angstrom": 1.371}
{"bond": "N10-C11", "length_angstrom": 1.367}
{"bond": "C11:N12", "length_angstrom": 1.292}
{"bond": "N12:N13", "length_angstrom": 1.402}
{"bond": "N13:C14", "length_angstrom": 1.282}
{"bond": "C14:O15", "length_angstrom": 1.363}
{"bond": "C7:C16", "length_angstrom": 1.400}
{"bond": "C16-S17", "length_angstrom": 1.751}
{"bond": "C16:C18", "length_angstrom": 1.405}
{"bond": "C18:C4", "length_angstrom": 1.383}
{"bond": "O15:C11", "length_angstrom": 1.344}

{"angle": "C1-P2-C3", "value_degrees": 99.3}
{"angle": "C1-P2-C4", "value_degrees": 101.1}
{"angle": "C3-P2-C4", "value_degrees": 98.7}
{"angle": "P2-C4-C5", "value_degrees": 118.4}
{"angle": "P2-C4-C18", "value_degrees": 124.9}
{"angle": "C5-C4-C18", "value_degrees": 116.7}
{"angle": "C4-C5-N6", "value_degrees": 123.3}
{"angle": "C5-N6-C7", "value_degrees": 119.8}
{"angle": "N6-C7-C8", "value_degrees": 114.3}
{"angle": "N6-C7-C16", "value_degrees": 121.9}
{"angle": "C8-C7-C16", "value_degrees": 123.8}
{"angle": "C7-C8-O9", "value_degrees": 124.5}
{"angle": "C7-C8-N10", "value_degrees": 112.0}
{"angle": "O9-C8-N10", "value_degrees": 123.4}

FC(F)(F)c1ccc2c(c1)CCC2:

{"bond": "F1-C2", "length_angstrom": 1.343}
{"bond": "C2-F3", "length_angstrom": 1.338}
{"bond": "C2-F4", "length_angstrom": 1.338}
{"bond": "C2-C5", "length_angstrom": 1.499}
{"bond": "C5:C6", "length_angstrom": 1.392}
{"bond": "C6:C7", "length_angstrom": 1.391}
{"bond": "C7:C8", "length_angstrom": 1.388}
{"bond": "C8:C9", "length_angstrom": 1.395}
{"bond": "C9:C10", "length_angstrom": 1.386}
{"bond": "C9-C11", "length_angstrom": 1.507}
{"bond": "C11-C12", "length_angstrom": 1.539}
{"bond": "C12-C13", "length_angstrom": 1.539}
{"bond": "C10:C5", "length_angstrom": 1.393}
{"bond": "C13-C8", "length_angstrom": 1.506}

{"angle": "F1-C2-F3", "value_degrees": 106.6}
{"angle": "F1-C2-F4", "value_degrees": 106.6}
{"angle": "F1-C2-C5", "value_degrees": 111.7}
{"angle": "F3-C2-F4", "value_degrees": 107.3}
{"angle": "F3-C2-C5", "value_degrees": 112.1}
{"angle": "F4-C2-C5", "value_degrees": 112.2}
{"angle": "C2-C5-C6", "value_degrees": 119.3}
{"angle": "C2-C5-C10", "value_degrees": 119.5}
{"angle": "C6-C5-C10", "value_degrees": 121.1}
{"angle": "C5-C6-C7", "value_degrees": 120.0}
{"angle": "C6-C7-C8", "value_degrees": 119.1}
{"angle": "C7-C8-C9", "value_degrees": 120.6}
{"angle": "C7-C8-C13", "value_degrees": 129.1}
{"angle": "C9-C8-C13", "value_degrees": 110.3}